## Computed deprotonation enthalpy by substituent (isolated molecules, 298.15 K, machine-learned potential, ±0.018 eV)

| substituent | molecule | product | deprotonation enthalpy (eV) |
| --- | --- | --- | --- |
| nitro | O=[N+]([O-])C1CCO1 | O=[N+]([O-])[C-]1CCO1 | 15.672 |
| formyl | O=CC1CCO1 | O=C[C-]1CCO1 | 15.943 |
| acetyl | CC(=O)C1CCO1 | CC(=O)[C-]1CCO1 | 16.055 |
| carboxy | O=C(O)C1CCO1 | O=C(O)[C-]1CCO1 | 16.225 |
| methylsulfonyl | CS(=O)(=O)C1CCO1 | CS(=O)(=O)[C-]1CCO1 | 16.230 |
| methoxycarbonyl | COC(=O)C1CCO1 | COC(=O)[C-]1CCO1 | 16.315 |
| cyano | N#CC1CCO1 | N#C[C-]1CCO1 | 16.337 |
| carbamoyl | NC(=O)C1CCO1 | NC(=O)[C-]1CCO1 | 16.550 |